Bond dissociation enthalpy by substituent, computed (gas phase, 298.15 K, machine-learned potential, ±2 kJ/mol)

| substituent | molecule | product | bond dissociation enthalpy (kJ/mol) |
| --- | --- | --- | --- |
| benzyl | CS(=O)(=O)N1CCN(Cc2ccccc2)CC1 | CS(=O)(=O)N1C[CH]N(Cc2ccccc2)CC1 + [H] | 392 |
| ethyl | CCN1CCN(S(C)(=O)=O)CC1 | CCN1[CH]CN(S(C)(=O)=O)CC1 + [H] | 392 |
| hydroxymethyl | CS(=O)(=O)N1CCN(CO)CC1 | CS(=O)(=O)N1C[CH]N(CO)CC1 + [H] | 394 |
| dimethylamino | CN(C)N1CCN(S(C)(=O)=O)CC1 | CN(C)N1[CH]CN(S(C)(=O)=O)CC1 + [H] | 397 |
| aminomethyl | CS(=O)(=O)N1CCN(CN)CC1 | CS(=O)(=O)N1C[CH]N(CN)CC1 + [H] | 392 |

| substituent | molecule | product | bond dissociation enthalpy (kJ/mol) |
| --- | --- | --- | --- |
| hydroxy | CC(Cl)CCO | C[CH]Cl + [CH2]CO | 372 |
| 4-chlorophenyl | CC(Cl)CCc1ccc(Cl)cc1 | C[CH]Cl + [CH2]Cc1ccc(Cl)cc1 | 375 |
| 4-(trifluoromethyl)phenyl | CC(Cl)CCc1ccc(C(F)(F)F)cc1 | C[CH]Cl + [CH2]Cc1ccc(C(F)(F)F)cc1 | 375 |
| trifluoromethyl | CC(Cl)CCC(F)(F)F | C[CH]Cl + [CH2]CC(F)(F)F | 372 |
| cyano | CC(Cl)CCC#N | C[CH]Cl + [CH2]CC#N | 375 |

| substituent | molecule | product | bond dissociation enthalpy (kJ/mol) |
| --- | --- | --- | --- |
| amino | NCOC(=O)C(N)C=O | [NH]C(C=O)C(=O)OCN + [H] | 429 |
| acetamido | CC(=O)NCOC(=O)C(N)C=O | CC(=O)NCOC(=O)C([NH])C=O + [H] | 438 |
| methoxy | COCOC(=O)C(N)C=O | COCOC(=O)C([NH])C=O + [H] | 429 |
| cyclopropyl | NC(C=O)C(=O)OCC1CC1 | [NH]C(C=O)C(=O)OCC1CC1 + [H] | 438 |
| methylthio | CSCOC(=O)C(N)C=O | CSCOC(=O)C([NH])C=O + [H] | 435 |